# Vibrations, computed (gas phase, harmonic)

## CC(C)[C@@]1(C#N)CC[C@@H](O)[C@H]1OC(=O)c1ccc2onnc2c1, C16H17N3O4

Vibrational wavenumbers, cm⁻¹: 21, 23, 36, 48, 76, 87, 104, 118, 124, 146, 162, 202, 233, 233, 244, 249, 286, 288, 317, 320, 354, 365, 385, 412, 431, 441, 450, 467, 509, 523, 538, 575, 599, 626, 639, 653, 684, 708, 759, 773, 783, 807, 830, 846, 867, 890, 900, 939, 940, 943, 957, 978, 979, 985, 992, 1029, 1034, 1077, 1097, 1118, 1124, 1140, 1155, 1169, 1196, 1214, 1224, 1247, 1264, 1266, 1286, 1301, 1308, 1310, 1316, 1343, 1355, 1369, 1378, 1381, 1404, 1413, 1430, 1440, 1456, 1490, 1496, 1502, 1503, 1512, 1516, 1519, 1519, 1638, 1664, 1768, 2281, 3026, 3035, 3038, 3056, 3066, 3084, 3111, 3115, 3117, 3120, 3123, 3124, 3140, 3215, 3228, 3231, 3808
Zero-point energy: 830 kJ/mol
Entropy at 298.15 K (vibrations below 60 cm^-1 counted as 60): 623.2 J/(mol K)
Rotational constants (GHz): 0.583, 0.131, 0.122

## CC(C)[C@@]1(C#N)CC[C@H](O)[C@H]1OC(=O)c1ccc2onnc2c1, C16H17N3O4

Vibrational wavenumbers, cm⁻¹: 18, 31, 49, 58, 86, 106, 119, 122, 140, 165, 177, 220, 225, 228, 243, 253, 297, 304, 319, 336, 364, 385, 396, 429, 436, 450, 472, 481, 523, 537, 542, 576, 586, 608, 619, 640, 655, 699, 755, 765, 785, 812, 854, 856, 886, 900, 919, 925, 940, 953, 960, 975, 981, 991, 997, 1035, 1056, 1077, 1090, 1112, 1115, 1131, 1149, 1163, 1188, 1212, 1214, 1239, 1242, 1269, 1287, 1305, 1312, 1329, 1338, 1339, 1352, 1358, 1374, 1380, 1411, 1412, 1429, 1444, 1457, 1495, 1497, 1498, 1502, 1509, 1515, 1516, 1520, 1638, 1663, 1760, 2282, 2999, 3038, 3040, 3043, 3058, 3068, 3104, 3112, 3117, 3122, 3124, 3130, 3133, 3211, 3231, 3233, 3789
Zero-point energy: 831 kJ/mol
Entropy at 298.15 K (vibrations below 60 cm^-1 counted as 60): 614.2 J/(mol K)
Rotational constants (GHz): 0.502, 0.143, 0.122

## CO[C@@H]1C[C@@H](C#N)CO1, C6H9NO2

Vibrational wavenumbers, cm⁻¹: 38, 84, 123, 157, 196, 232, 297, 400, 509, 523, 554, 607, 787, 867, 889, 947, 967, 1009, 1050, 1094, 1103, 1112, 1152, 1187, 1193, 1232, 1260, 1304, 1324, 1345, 1374, 1396, 1409, 1480, 1490, 1499, 1522, 1534, 2295, 3019, 3060, 3068, 3091, 3096, 3101, 3122, 3155, 3162
Zero-point energy: 391 kJ/mol
Entropy at 298.15 K (vibrations below 60 cm^-1 counted as 60): 390.5 J/(mol K)
Rotational constants (GHz): 4.519, 0.942, 0.881

## CO[C@@H]1C[C@H](C#N)CO1, C6H9NO2

Vibrational wavenumbers, cm⁻¹: 29, 112, 157, 165, 212, 262, 291, 402, 521, 536, 552, 585, 760, 835, 885, 962, 986, 1022, 1057, 1087, 1100, 1112, 1155, 1187, 1202, 1248, 1260, 1306, 1312, 1342, 1370, 1397, 1410, 1479, 1495, 1499, 1522, 1523, 2295, 3020, 3047, 3056, 3089, 3098, 3099, 3148, 3157, 3157
Zero-point energy: 392 kJ/mol
Entropy at 298.15 K (vibrations below 60 cm^-1 counted as 60): 384.9 J/(mol K)
Rotational constants (GHz): 3.749, 0.971, 0.918